## Conformers, calculated (gas phase, atoms numbered as in the SMILES, hydrogens last, machine-learned potential, ±0.4 kJ/mol)

### CC(=O)N[C@@H]1CCN[C@@H]2CCC[C@@H]21

conformer	shape	energy above the lowest (kJ/mol)
1	C1-C2-N4-C5 179°; C2-N4-C5-C6 -85°; N4 on C5 equatorial; C10 on C9 equatorial; C12 on C13 axial	0.00
2	C1-C2-N4-C5 -173°; C2-N4-C5-C6 -161°; N4 on C5 equatorial; C10 on C9 equatorial; C12 on C13 axial	0.21
3	C1-C2-N4-C5 -176°; C2-N4-C5-C6 -160°; N4 on C5 equatorial; C10 on C9 equatorial; C12 on C13 axial	6.54
4	C1-C2-N4-C5 178°; C2-N4-C5-C6 -83°; N4 on C5 equatorial; C10 on C9 equatorial; C12 on C13 axial	6.62
5	C1-C2-N4-C5 14°; C2-N4-C5-C6 -151°; N4 on C5 equatorial; C10 on C9 equatorial; C12 on C13 axial	10.83

### CC(=O)N[C@@H]1CCN[C@@H]2CCC[C@H]21

conformer	shape	energy above the lowest (kJ/mol)
1	C1-C2-N4-C5 176°; C2-N4-C5-C6 -82°; N4 on C5 equatorial; C10 on C9 equatorial; C12 on C13 equatorial	0.00
2	C1-C2-N4-C5 -174°; C2-N4-C5-C6 -146°; N4 on C5 equatorial; C10 on C9 equatorial; C12 on C13 equatorial	0.06
3	C1-C2-N4-C5 -177°; C2-N4-C5-C6 -144°; N4 on C5 equatorial; C10 on C9 equatorial; C12 on C13 equatorial	3.74
4	C1-C2-N4-C5 178°; C2-N4-C5-C6 -79°; N4 on C5 equatorial; C10 on C9 equatorial; C12 on C13 equatorial	3.85
5	C1-C2-N4-C5 176°; C2-N4-C5-C6 66°; N4 on C5 equatorial; C10 on C9 equatorial; C12 on C13 equatorial	8.51

### CC(=O)N[C@@H]1CCN[C@@H]2c3cocc3[C@@]21S(=O)(=O)c1cccs1

conformer	shape	energy above the lowest (kJ/mol)
1	C1-C2-N4-C5 -173°; C2-N4-C5-C6 -81°; C14-C15-S16-O17 63°; C15-S16-C19-C20 96°; hydrogen bond N4-H···O18 2.22 Å	0.00
2	C1-C2-N4-C5 -169°; C2-N4-C5-C6 -153°; C14-C15-S16-O17 49°; C15-S16-C19-C20 86°	2.41
3	C1-C2-N4-C5 -174°; C2-N4-C5-C6 -80°; C14-C15-S16-O17 63°; C15-S16-C19-C20 90°; hydrogen bond N4-H···O18 2.19 Å	2.70
4	C1-C2-N4-C5 166°; C2-N4-C5-C6 70°; C14-C15-S16-O17 170°; C15-S16-C19-C20 99°	6.02
5	C1-C2-N4-C5 165°; C2-N4-C5-C6 69°; C14-C15-S16-O17 -55°; C15-S16-C19-C20 -78°	6.90

### CC(=O)N[C@@H]1CCN[C@@H]2c3cocc3[C@]21S(=O)(=O)c1cccs1

conformer	shape	energy above the lowest (kJ/mol)
1	C1-C2-N4-C5 -179°; C2-N4-C5-C6 -84°; C14-C15-S16-O17 -152°; C15-S16-C19-C20 87°; N4 on C5 equatorial; C10 on C9 equatorial; C14 on C15 equatorial; S16 on C15 axial; hydrogen bond N4-H···O18 2.12 Å	0.00
2	C1-C2-N4-C5 -178°; C2-N4-C5-C6 -148°; C14-C15-S16-O17 -74°; C15-S16-C19-C20 -107°; N4 on C5 equatorial; C10 on C9 equatorial; C14 on C15 equatorial; S16 on C15 axial; hydrogen bond N8-H···O17 2.27 Å	0.87
3	C1-C2-N4-C5 -175°; C2-N4-C5-C6 -155°; C14-C15-S16-O17 -79°; C15-S16-C19-C20 75°; N4 on C5 equatorial; C10 on C9 equatorial; C14 on C15 equatorial; S16 on C15 axial; hydrogen bond N4-H···O18 2.27 Å; hydrogen bond N8-H···O17 2.20 Å	2.99
4	C1-C2-N4-C5 -178°; C2-N4-C5-C6 -173°; C14-C15-S16-O17 178°; C15-S16-C19-C20 109°; N4 on C5 equatorial; C10 on C9 equatorial; C14 on C15 equatorial; S16 on C15 axial	6.25

### CC(=O)N[C@@H]1CCN[C@H]2c3cocc3[C@@]12S(=O)(=O)c1cccs1

conformer	shape	energy above the lowest (kJ/mol)
1	C1-C2-N4-C5 -168°; C2-N4-C5-C6 -130°; C14-C15-S16-O17 -49°; C15-S16-C19-C20 84°; hydrogen bond N4-H···N8 2.28 Å	0.00
2	C1-C2-N4-C5 -180°; C2-N4-C5-C6 -87°; C14-C15-S16-O17 71°; C15-S16-C19-C20 84°; hydrogen bond N4-H···O17 2.10 Å	7.69
3	C1-C2-N4-C5 -177°; C2-N4-C5-C6 -84°; C14-C15-S16-O17 -33°; C15-S16-C19-C20 -87°	8.33
4	C1-C2-N4-C5 -179°; C2-N4-C5-C6 -158°; C14-C15-S16-O17 175°; C15-S16-C19-C20 117°	10.58
5	C1-C2-N4-C5 -179°; C2-N4-C5-C6 -85°; C14-C15-S16-O17 -149°; C15-S16-C19-C20 89°	13.61

### CC(=O)N[C@@H]1CCN[C@H]2c3cocc3[C@]12S(=O)(=O)c1cccs1

conformer	shape	energy above the lowest (kJ/mol)
1	C1-C2-N4-C5 -179°; C2-N4-C5-C6 -164°; C14-C15-S16-O17 70°; C15-S16-C19-C20 103°; N4 on C5 axial; C10 on C9 equatorial; C14 on C15 equatorial; S16 on C15 axial	0.00
2	C1-C2-N4-C5 177°; C2-N4-C5-C6 -163°; C14-C15-S16-O17 76°; C15-S16-C19-C20 105°; N4 on C5 axial; C10 on C9 equatorial; C14 on C15 equatorial; S16 on C15 axial; hydrogen bond N8-H···O17 2.27 Å	0.08
3	C1-C2-N4-C5 -178°; C2-N4-C5-C6 -165°; C14-C15-S16-O17 177°; C15-S16-C19-C20 -91°; N4 on C5 axial; C10 on C9 equatorial; C14 on C15 equatorial; S16 on C15 axial	1.53
4	C1-C2-N4-C5 12°; C2-N4-C5-C6 -163°; C14-C15-S16-O17 -74°; C15-S16-C19-C20 -88°; N4 on C5 axial; C10 on C9 equatorial; C14 on C15 equatorial; S16 on C15 axial	7.24